Computed proton affinities (gas phase, 298.15 K, machine-learned potential, ±0.4 kcal/mol)

CCC(S)Br

ion formed: atom; proton affinity (kcal/mol)
CCC([SH2+])Br: S; 184.3

CN(C)CCCBr

C[NH+](C)CCCBr: N; 231.1

COC(=O)CCCBr

COC(=[OH+])CCCBr: O; 202.6
C[OH+]C(=O)CCCBr: O; 184.5

COC(Br)CCN

COC(Br)CC[NH3+]: N; 225.5

COCC(Br)CCN

COCC(Br)CC[NH3+]: N; 229.3

COCCC(C)Br

C[OH+]CCC(C)Br: O; 200.6

CSCCC(C)Br

C[SH+]CCC(C)Br: S; 202.5